**Bonds broken and formed, calculated (gas phase, 298.15 K, bond dissociation enthalpies in kJ/mol, ±3 kJ/mol)**

Fc1ccc(CC(=S)OCc2ccco2)cc1 + Cl -> Fc1ccc(CC(=S)OCc2ccco2)c(Cl)c1 + [H][H]: ΔH 70 kJ/mol
  broken: C-H in Fc1ccc(CC(=S)OCc2ccco2)cc1 475, Cl-H in Cl 431
  formed: C-Cl in Fc1ccc(CC(=S)OCc2ccco2)c(Cl)c1 401, H-H in [H][H] 435